Calculated conformers (gas phase, atoms numbered as in the SMILES, hydrogens last, machine-learned potential, ±0.1 kcal/mol)

**Cc1cc(NC(=O)[C@@H](F)C(F)(F)F)cc(OC(=O)[C@@H]2CC[C@H]2N)c1**

| conformer | shape | ΔE (kcal/mol) |
| --- | --- | --- |
| 1 | C3-C4-N5-C6 176°; C4-N5-C6-O7 0°; N5-C6-C8-F9 -13°; C6-C8-C10-F11 -58°; C14-C15-O16-C17 -65° | 0.00 |
| 2 | C3-C4-N5-C6 -173°; C4-N5-C6-O7 -1°; N5-C6-C8-F9 -13°; C6-C8-C10-F11 -177°; C14-C15-O16-C17 122° | 0.27 |
| 3 | C3-C4-N5-C6 13°; C4-N5-C6-O7 -1°; N5-C6-C8-F9 -12°; C6-C8-C10-F11 -58°; C14-C15-O16-C17 -56° | 0.64 |
| 4 | C3-C4-N5-C6 10°; C4-N5-C6-O7 -1°; N5-C6-C8-F9 -14°; C6-C8-C10-F11 -59°; C14-C15-O16-C17 -83° | 0.67 |
| 5 | C3-C4-N5-C6 8°; C4-N5-C6-O7 0°; N5-C6-C8-F9 -13°; C6-C8-C10-F11 -58°; C14-C15-O16-C17 -122° | 0.73 |

**Cc1cc(NC(=O)[C@@H](F)C(F)(F)F)cc(OC(=O)[C@H]2CC[C@@H]2N)c1**

| conformer | shape | ΔE (kcal/mol) |
| --- | --- | --- |
| 1 | C3-C4-N5-C6 1°; C4-N5-C6-O7 1°; N5-C6-C8-F9 -16°; C6-C8-C10-F11 -59°; C14-C15-O16-C17 -123° | 0.00 |
| 2 | C3-C4-N5-C6 -173°; C4-N5-C6-O7 0°; N5-C6-C8-F9 -13°; C6-C8-C10-F11 64°; C14-C15-O16-C17 77° | 0.28 |
| 3 | C3-C4-N5-C6 -173°; C4-N5-C6-O7 -1°; N5-C6-C8-F9 -12°; C6-C8-C10-F11 -178°; C14-C15-O16-C17 79° | 0.28 |
| 4 | C3-C4-N5-C6 3°; C4-N5-C6-O7 0°; N5-C6-C8-F9 -14°; C6-C8-C10-F11 62°; C14-C15-O16-C17 -113° | 0.51 |
| 5 | C3-C4-N5-C6 4°; C4-N5-C6-O7 0°; N5-C6-C8-F9 -14°; C6-C8-C10-F11 -58°; C14-C15-O16-C17 -115° | 0.72 |

**Cc1cc(NC(=O)[C@@H](F)C(F)(F)F)cc(OC(=O)[C@H]2CC[C@H]2N)c1**

| conformer | shape | ΔE (kcal/mol) |
| --- | --- | --- |
| 1 | C3-C4-N5-C6 -1°; C4-N5-C6-O7 0°; N5-C6-C8-F9 -14°; C6-C8-C10-F11 -59°; C14-C15-O16-C17 51° | 0.00 |
| 2 | C3-C4-N5-C6 -177°; C4-N5-C6-O7 -1°; N5-C6-C8-F9 -13°; C6-C8-C10-F11 -58°; C14-C15-O16-C17 124° | 0.71 |
| 3 | C3-C4-N5-C6 -178°; C4-N5-C6-O7 0°; N5-C6-C8-F9 -14°; C6-C8-C10-F11 -177°; C14-C15-O16-C17 121° | 1.02 |
| 4 | C3-C4-N5-C6 180°; C4-N5-C6-O7 1°; N5-C6-C8-F9 -14°; C6-C8-C10-F11 -178°; C14-C15-O16-C17 125° | 1.05 |
| 5 | C3-C4-N5-C6 1°; C4-N5-C6-O7 0°; N5-C6-C8-F9 -15°; C6-C8-C10-F11 -59°; C14-C15-O16-C17 -69° | 1.07 |

**Cc1cc(NC(=O)N(C=O)C2CC2)cc(SC(N)=O)c1**

| conformer | shape | ΔE (kcal/mol) |
| --- | --- | --- |
| 1 | C3-C4-N5-C6 -8°; C4-N5-C6-O7 2°; N5-C6-N8-C9 11°; C6-N8-C9-O10 -8°; C6-N8-C11-C12 139°; hydrogen bond N5-H···O10 1.80 Å | 0.00 |
| 2 | C3-C4-N5-C6 173°; C4-N5-C6-O7 2°; N5-C6-N8-C9 11°; C6-N8-C9-O10 -8°; C6-N8-C11-C12 139°; hydrogen bond N5-H···O10 1.80 Å | 0.04 |
| 3 | C3-C4-N5-C6 -178°; C4-N5-C6-O7 -2°; N5-C6-N8-C9 -10°; C6-N8-C9-O10 8°; C6-N8-C11-C12 -69°; hydrogen bond N5-H···O10 1.80 Å | 0.38 |
| 4 | C3-C4-N5-C6 9°; C4-N5-C6-O7 -6°; N5-C6-N8-C9 166°; C6-N8-C9-O10 -171°; C6-N8-C11-C12 -64° | 2.03 |
| 5 | C3-C4-N5-C6 11°; C4-N5-C6-O7 -3°; N5-C6-N8-C9 167°; C6-N8-C9-O10 -172°; C6-N8-C11-C12 -64° | 2.11 |